Bond dissociation enthalpy by substituent, computed (gas phase, 298.15 K, ±0.02 eV):

substituent	molecule	product	bond dissociation enthalpy (eV)
H	CSCC(=O)O	C[S] + [CH2]C(=O)O	2.944
trifluoromethyl	O=C(O)CSCC(F)(F)F	[CH2]C(=O)O + FC(F)(F)C[S]	3.000
acetoxy	CC(=O)OCSCC(=O)O	CC(=O)OC[S] + [CH2]C(=O)O	3.002
amino	NCSCC(=O)O	NC[S] + [CH2]C(=O)O	3.009
cyclopropyl	O=C(O)CSCC1CC1	[CH2]C(=O)O + [S]CC1CC1	3.023
bromo	O=C(O)CSCBr	[CH2]C(=O)O + [S]CBr	3.046
methoxycarbonyl	COC(=O)CSCC(=O)O	COC(=O)C[S] + [CH2]C(=O)O	3.047
4-methylphenyl	Cc1ccc(CSCC(=O)O)cc1	Cc1ccc(C[S])cc1 + [CH2]C(=O)O	3.089